# Calculated enthalpies of isomers of C8H15N (isolated molecules, 298.15 K, from a machine-learned potential, ±0.008 eV)

isomer: ΔH relative to the lowest isomer listed (eV)
C=C(C)/C(C)=C/N(C)C: 0.000
C=C(C)/C(C)=C\N(C)C: 0.019